Vibrations, calculated (gas phase, harmonic)

C/N=C(\[SiH3])CCCl, C4H10ClNSi:

Harmonic vibrations (cm^-1): 46, 87, 104, 163, 189, 227, 242, 313, 361, 474, 485, 598, 656, 688, 711, 872, 930, 956, 964, 971, 1005, 1072, 1114, 1115, 1176, 1203, 1239, 1327, 1367, 1442, 1475, 1481, 1490, 1509, 1661, 2242, 2263, 2276, 3005, 3048, 3093, 3093, 3106, 3116, 3162
Zero-point energy: 83.1 kcal/mol
Entropy at 298.15 K (vibrations below 60 cm^-1 counted as 60): 403.0 J/(mol K)
Rotational constants (GHz): 2.389, 1.137, 0.943

CS[C@]1(O)[C@H](N)C[C@@](NO)([N+](=O)[O-])N[C@H]1CCO, C8H18N4O5S:

Harmonic vibrations (cm^-1): 44, 67, 76, 84, 99, 130, 148, 164, 176, 183, 197, 216, 237, 255, 263, 286, 298, 323, 345, 352, 368, 384, 400, 410, 438, 448, 480, 490, 508, 574, 606, 642, 671, 711, 737, 754, 780, 790, 846, 863, 886, 906, 917, 943, 976, 976, 982, 991, 1007, 1032, 1043, 1063, 1087, 1108, 1124, 1132, 1160, 1190, 1209, 1212, 1264, 1288, 1321, 1333, 1345, 1351, 1373, 1384, 1388, 1392, 1396, 1403, 1410, 1430, 1442, 1476, 1478, 1480, 1495, 1502, 1530, 1540, 1616, 1637, 3013, 3041, 3049, 3053, 3062, 3074, 3088, 3121, 3138, 3140, 3156, 3461, 3482, 3519, 3574, 3640, 3807, 3826
Zero-point energy: 186.3 kcal/mol
Entropy at 298.15 K (vibrations below 60 cm^-1 counted as 60): 576.2 J/(mol K)
Rotational constants (GHz): 0.575, 0.309, 0.263

CS[C@]1(O)[C@@H](CCO)N[C@](NO)([N+](=O)[O-])C[C@H]1N, C8H18N4O5S:

Harmonic vibrations (cm^-1): 48, 53, 67, 83, 96, 111, 136, 153, 165, 168, 195, 220, 242, 248, 250, 277, 288, 299, 313, 324, 349, 370, 387, 406, 425, 440, 463, 485, 513, 565, 588, 648, 670, 705, 740, 748, 801, 815, 845, 853, 880, 906, 914, 942, 955, 980, 988, 992, 1024, 1033, 1058, 1066, 1100, 1111, 1138, 1143, 1153, 1204, 1221, 1238, 1262, 1305, 1329, 1340, 1349, 1357, 1371, 1380, 1387, 1390, 1410, 1416, 1426, 1450, 1464, 1468, 1475, 1480, 1500, 1520, 1523, 1526, 1608, 1648, 2990, 3029, 3047, 3054, 3059, 3078, 3084, 3111, 3140, 3147, 3183, 3491, 3505, 3525, 3537, 3580, 3758, 3837
Zero-point energy: 186.0 kcal/mol
Entropy at 298.15 K (vibrations below 60 cm^-1 counted as 60): 586.3 J/(mol K)
Rotational constants (GHz): 0.554, 0.302, 0.264